Geometry and vibrations, computed (gas phase, Å, at the energy minimum):

**CC(C)(C)Cc1cccc(Br)c1, C11H15Br**

27
CC(C)(C)Cc1cccc(Br)c1 C11H15Br
H -2.48 0.63 -0.65
C -1.67 0.23 -1.25
C 2.54 2.35 1.02
H -2.95 -1.73 0.16
H -1.71 -2.98 0.01
H 3.91 0.72 0.86
H 3.30 3.11 1.07
C 1.88 0.03 0.84
C 0.53 0.38 0.90
H -1.40 -0.36 1.43
C 0.08 -1.54 -1.47
H -0.84 2.02 1.09
H -2.52 -2.36 -1.43
C 2.87 1.00 0.90
C 1.19 2.69 1.09
H 0.86 -0.79 -1.61
H -0.16 -1.60 1.27
Br 0.71 4.51 1.27
C 0.19 1.73 1.03
H -0.30 -1.82 -2.45
H -0.93 1.01 -1.39
H 0.54 -2.42 -1.02
C -1.05 -1.01 -0.59
C -2.12 -2.09 -0.45
H 2.16 -1.01 0.76
C -0.54 -0.67 0.82
H -2.07 -0.03 -2.23

Vibrational wavenumbers, cm⁻¹: 34, 60, 92, 168, 185, 237, 252, 275, 283, 298, 306, 331, 381, 385, 415, 430, 455, 534, 623, 681, 710, 752, 802, 866, 903, 911, 921, 938, 953, 956, 961, 993, 1015, 1053, 1056, 1096, 1115, 1170, 1186, 1234, 1243, 1280, 1296, 1332, 1334, 1354, 1402, 1403, 1429, 1458, 1485, 1486, 1493, 1493, 1510, 1513, 1514, 1524, 1616, 1643, 3022, 3022, 3023, 3028, 3072, 3095, 3097, 3101, 3104, 3108, 3111, 3178, 3194, 3196, 3215
Zero-point energy: 144.9 kcal/mol
Entropy at 298.15 K (vibrations below 60 cm^-1 counted as 60): 464.5 J/(mol K)
Rotational constants (GHz): 1.339, 0.316, 0.275

**C=CNc1c(Br)sc2nc(C#CC(C)(C)CN)c(C(=O)O)nc12, C15H15BrN4O2S**

38
C=CNc1c(Br)sc2nc(C#CC(C)(C)CN)c(C(=O)O)nc12 C15H15BrN4O2S
H -0.48 3.08 3.93
N -1.25 -1.55 4.18
H 0.25 -2.77 -6.51
N 0.25 -0.85 -2.05
C -0.57 0.91 3.97
H 0.49 0.85 5.85
C 1.14 0.31 -4.03
C 1.05 1.38 -1.90
H -2.53 0.03 3.84
S 1.74 2.62 -2.89
O -0.83 -2.12 1.05
N 0.79 1.51 -0.61
H -2.09 2.42 3.64
N 0.95 -0.77 -4.86
O -0.83 -2.97 -1.00
C -1.18 2.30 4.22
H -0.54 -2.64 -1.87
C 0.78 0.22 -2.64
H 0.68 -1.61 -4.37
C 0.72 0.76 4.79
H 1.19 -0.20 4.61
H -0.41 -1.80 4.70
H 0.06 -1.67 -7.98
C 0.26 0.43 -0.01
C 1.68 1.55 -4.27
H 1.43 1.54 4.52
C 0.30 -1.78 -6.94
C -0.26 0.75 2.55
C 0.64 -0.72 -6.22
C -0.03 0.57 1.38
C -0.01 -0.75 -0.74
C -1.60 -0.16 4.39
Br 2.43 2.18 -5.86
H -1.82 -0.01 5.44
H 0.69 0.27 -6.65
H -1.07 -1.74 3.20
H -1.42 2.41 5.28
C -0.59 -1.99 -0.12

Vibrational wavenumbers, cm⁻¹: 10, 20, 35, 46, 50, 60, 63, 84, 110, 112, 147, 150, 158, 181, 198, 214, 234, 244, 261, 265, 288, 293, 306, 337, 347, 362, 377, 391, 398, 432, 442, 474, 490, 518, 552, 566, 589, 593, 625, 662, 673, 680, 685, 703, 724, 767, 775, 831, 835, 842, 873, 897, 928, 939, 961, 968, 985, 996, 1031, 1068, 1128, 1139, 1150, 1173, 1205, 1223, 1234, 1256, 1283, 1300, 1334, 1340, 1360, 1380, 1398, 1405, 1420, 1421, 1425, 1464, 1484, 1492, 1497, 1505, 1520, 1534, 1560, 1563, 1627, 1680, 1704, 1835, 2288, 3029, 3035, 3037, 3081, 3114, 3117, 3124, 3126, 3161, 3231, 3269, 3508, 3600, 3603, 3662
Zero-point energy: 178.5 kcal/mol
Entropy at 298.15 K (vibrations below 60 cm^-1 counted as 60): 687.9 J/(mol K)
Rotational constants (GHz): 0.412, 0.083, 0.070

**Nc1nc(=O)[nH]cc1S, C4H5N3OS**

14
Nc1nc(=O)[nH]cc1S C4H5N3OS
H 2.41 -1.54 0.58
H 0.00 -1.05 -2.87
C 0.74 -0.48 0.18
N 1.66 -1.43 -0.08
H -1.71 2.14 0.95
N 0.99 0.34 1.18
O 0.25 2.16 2.37
H 1.42 -2.18 -0.70
C -1.32 0.57 -0.33
C 0.11 1.34 1.48
C -0.44 -0.41 -0.65
H -2.25 0.71 -0.87
N -1.07 1.41 0.70
S -0.79 -1.57 -1.92

Vibrational wavenumbers, cm⁻¹: 82, 200, 225, 240, 262, 354, 365, 414, 425, 541, 582, 594, 641, 668, 756, 779, 789, 930, 937, 974, 1097, 1116, 1205, 1281, 1326, 1447, 1481, 1563, 1628, 1691, 1779, 2664, 3217, 3592, 3631, 3730
Zero-point energy: 61.8 kcal/mol
Entropy at 298.15 K (vibrations below 60 cm^-1 counted as 60): 372.6 J/(mol K)
Rotational constants (GHz): 3.004, 1.010, 0.760

**COCC(=O)NCC(=O)N[C@H]1CC[C@H](O)[C@H](OC(F)(F)F)[C@H]1CO, C13H21F3N2O6**

45
COCC(=O)NCC(=O)N[C@H]1CC[C@H](O)[C@H](OC(F)(F)F)[C@H]1CO C13H21F3N2O6
H -0.56 -3.25 2.06
F 0.61 5.20 -1.18
H 3.15 2.06 0.62
O 2.93 4.01 1.00
H 1.09 2.95 2.67
H -0.84 -4.55 -2.23
N -1.67 -2.94 0.34
C -3.07 -3.64 -3.34
C -1.20 -3.55 -1.95
C -0.72 -3.27 -0.54
H 0.85 0.53 3.18
H 1.22 -1.61 -1.18
H 2.03 0.13 1.94
H -0.72 -2.82 -2.61
C 1.24 2.66 -0.09
C -1.03 -1.19 2.04
C -1.39 -2.64 1.73
C 2.35 2.72 0.96
H -2.61 -2.91 -0.01
O 0.24 3.62 0.34
H -4.15 -3.54 -3.31
H 2.13 0.84 -1.66
H -0.25 1.36 -0.87
C 1.85 2.25 2.31
C 0.61 1.28 -0.20
F -1.24 5.13 -0.08
H -2.80 -4.63 -3.72
H 2.32 -0.08 -0.17
H -0.65 1.49 1.52
C 1.25 0.85 2.22
O -1.23 -0.74 3.16
C 0.13 0.81 1.18
H -2.26 -2.89 2.33
C -0.29 4.39 -0.62
H -0.30 -0.98 0.15
N -0.45 -0.51 1.04
H 1.64 2.99 -1.05
H -2.65 -2.88 -4.00
F -0.82 3.67 -1.62
H 2.68 2.27 3.02
O 0.48 -3.31 -0.28
H 2.24 4.63 1.26
O 0.86 -0.76 -1.47
O -2.60 -3.47 -2.02
C 1.59 0.31 -0.88

Vibrational wavenumbers, cm⁻¹: 20, 27, 34, 38, 59, 67, 73, 83, 90, 103, 120, 144, 150, 165, 178, 188, 198, 223, 229, 248, 267, 279, 300, 310, 330, 340, 364, 388, 417, 429, 444, 458, 489, 507, 540, 553, 561, 574, 581, 620, 633, 651, 666, 675, 704, 715, 771, 807, 856, 876, 891, 918, 946, 979, 1009, 1016, 1023, 1032, 1042, 1051, 1059, 1071, 1099, 1120, 1127, 1133, 1166, 1167, 1174, 1190, 1193, 1195, 1229, 1239, 1252, 1265, 1266, 1280, 1290, 1299, 1311, 1314, 1316, 1332, 1349, 1360, 1362, 1366, 1377, 1392, 1396, 1403, 1420, 1431, 1442, 1445, 1460, 1479, 1498, 1500, 1502, 1508, 1520, 1523, 1572, 1596, 1724, 1742, 3008, 3012, 3025, 3033, 3041, 3050, 3054, 3054, 3063, 3074, 3077, 3084, 3089, 3106, 3123, 3149, 3153, 3604, 3620, 3748, 3816
Zero-point energy: 228.6 kcal/mol
Entropy at 298.15 K (vibrations below 60 cm^-1 counted as 60): 699.4 J/(mol K)
Rotational constants (GHz): 0.352, 0.124, 0.110